Geometry (calculated, isolated molecules, Å, at the energy minimum)

33
C12H12F2N6O
O -1.627 1.949 -0.001
H -1.999 2.703 -2.209
C -1.086 0.510 4.137
H -0.882 0.775 1.665
C -0.909 1.592 -3.481
F 0.922 -3.180 4.211
C 1.166 -1.334 -0.020
C 0.340 -0.747 2.588
F 2.807 -3.384 3.123
C 1.671 -2.053 1.050
H 0.289 0.696 -6.843
N -1.355 1.929 -2.233
C 0.252 -0.307 0.216
N 0.372 0.268 -4.845
H 2.347 -1.801 4.230
C -1.077 1.422 -0.946
C -0.977 2.030 -5.676
C 1.277 -1.769 2.350
N -0.032 -0.453 3.892
N -1.407 2.353 -4.478
H 0.144 0.084 -1.818
H 1.481 -1.557 -1.030
N -0.052 0.579 -3.623
H -1.346 2.612 -6.511
H -1.256 0.564 5.209
C -0.076 0.975 -5.866
H -0.779 1.497 3.794
H -0.081 -1.264 4.486
H 2.394 -2.836 0.879
N -0.209 0.385 -0.915
C 1.881 -2.478 3.514
H -2.026 0.252 3.641
C -0.167 -0.013 1.512
SMILES: CNc1cc(NC(=O)Nc2nccnn2)ccc1C(F)F

22
C7H11N3O
N 1.710 0.197 -0.295
H 4.908 0.162 0.080
C -1.784 -0.271 0.376
C 0.130 -1.375 0.821
C -3.593 1.214 -0.152
H -0.857 1.378 -0.733
H 1.742 1.062 -0.802
H -3.147 2.046 0.390
H 4.420 -0.348 -1.532
H 3.937 1.248 -0.935
H -3.315 1.302 -1.207
C -0.761 0.464 -0.174
H -4.673 1.289 -0.065
H -3.685 -0.816 0.094
N -3.159 -0.033 0.454
C 2.883 -0.453 -0.067
H 0.753 -2.157 1.207
N -1.248 -1.377 0.964
H -1.759 -1.994 1.565
C 4.107 0.211 -0.652
O 2.946 -1.505 0.545
C 0.446 -0.244 0.118
SMILES: CNc1cc(NC(C)=O)c[nH]1

52
C17H28N5OP
H -3.316 0.264 1.271
C -0.680 1.279 -2.423
H 1.401 4.553 -0.866
H 0.753 -1.344 4.042
C 3.083 -0.018 4.223
C -1.998 -0.470 -2.846
H 0.970 2.127 2.355
C -1.813 -3.216 -2.430
N 0.733 3.224 -2.333
H -3.780 -3.159 -4.749
C 0.709 1.071 2.448
H 0.494 0.908 3.503
C -0.558 0.937 0.339
C 3.151 0.561 2.816
N -1.620 0.206 -3.965
C -1.389 0.226 -1.796
P -3.070 -1.929 -2.801
C 1.904 0.224 1.994
H 0.747 2.662 0.308
H 2.581 3.306 -1.296
H 1.479 -2.865 3.517
H 2.284 0.480 4.794
H -2.315 -2.252 -5.138
H -1.888 -0.013 -4.907
C 0.162 1.995 -0.307
C 1.609 -1.783 3.503
O -2.003 -0.970 0.233
H 0.833 3.058 -3.320
H -0.988 -3.197 -3.141
H -3.773 -1.453 1.100
H 4.030 0.144 2.322
N -0.536 0.823 1.734
H 4.020 0.172 4.747
H 2.235 4.642 -2.413
H 2.097 0.481 0.949
H -0.953 -0.056 2.004
N -0.832 1.268 -3.757
N 2.880 -1.460 4.144
H -3.898 -1.431 -5.045
H 2.905 -1.859 5.072
H -3.920 -0.354 -0.289
C 0.107 2.196 -1.666
H 3.286 1.645 2.870
H -1.434 -3.039 -1.425
H 2.421 -1.808 1.535
H -2.292 -4.195 -2.452
C -3.269 -2.207 -4.609
C 1.628 -1.279 2.068
C -1.326 0.062 -0.393
C 1.795 3.960 -1.691
C -3.333 -0.596 0.598
H 0.687 -1.520 1.568
SMILES: CNc1cc(NCC2CCNCC2)c(OC)c2c(P(C)C)[nH]nc12